Deprotonation enthalpies (calculated, gas phase, 298.15 K, ±2 kJ/mol)

COC(=O)c1ccc(C#N)[nH]1

{"ion_formed": "COC(=O)c1ccc(C#N)[n-]1", "atom": "N", "deprotonation_enthalpy_kj_per_mol": 1386.3}

O=C(CBr)c1cccc(F)c1

{"ion_formed": "O=C([CH-]Br)c1cccc(F)c1", "atom": "C", "deprotonation_enthalpy_kj_per_mol": 1452.9}